# Vibrations (calculated, isolated molecules, harmonic)

## C=C(C)C(=O)CCC(=O)OC(C)=O, C9H12O4

Frequencies (harmonic, cm-1): 28, 45, 52, 67, 83, 133, 158, 173, 191, 210, 253, 303, 332, 342, 419, 439, 495, 538, 561, 586, 599, 623, 645, 718, 762, 807, 907, 937, 955, 956, 998, 1010, 1032, 1063, 1074, 1078, 1109, 1177, 1193, 1258, 1267, 1334, 1376, 1409, 1409, 1424, 1450, 1461, 1468, 1476, 1481, 1491, 1499, 1684, 1726, 1827, 1851, 3051, 3059, 3067, 3072, 3105, 3119, 3134, 3142, 3158, 3158, 3176, 3248
Zero-point energy: 522.9 kJ/mol
Entropy at 298.15 K (vibrations below 60 cm^-1 counted as 60): 499.6 J/(mol K)
Rotational constants (GHz): 1.192, 0.512, 0.454

## C=C(C)C(=O)CCC(=O)P(C)C, C9H15O2P

Frequencies (harmonic, cm-1): 26, 38, 48, 54, 100, 153, 158, 175, 176, 196, 223, 248, 256, 296, 327, 338, 396, 432, 488, 522, 567, 593, 681, 692, 738, 741, 767, 835, 886, 904, 934, 951, 954, 969, 983, 1004, 1017, 1068, 1078, 1108, 1197, 1243, 1318, 1326, 1333, 1380, 1406, 1421, 1448, 1453, 1459, 1464, 1465, 1474, 1480, 1482, 1499, 1684, 1714, 1728, 3040, 3042, 3047, 3049, 3059, 3102, 3114, 3118, 3128, 3130, 3138, 3142, 3145, 3156, 3246
Zero-point energy: 584.7 kJ/mol
Entropy at 298.15 K (vibrations below 60 cm^-1 counted as 60): 514.9 J/(mol K)
Rotational constants (GHz): 1.617, 0.409, 0.385